Bond lengths and angles (computed, isolated molecules, atoms numbered as in the SMILES, hydrogens last):

N#CC[C@@H]1C=C(O)C1

bond: length (Å)
N1#C2: 1.156
C2-C3: 1.463
C3-C4: 1.525
C4-C5: 1.518
C5=C6: 1.342
C6-O7: 1.344
C6-C8: 1.498
C8-C4: 1.564
C3-H9: 1.091
C3-H10: 1.090
C4-H11: 1.090
C5-H12: 1.079
O7-H13: 0.961
C8-H14: 1.088
C8-H15: 1.090

angle: value (degrees)
N1-C2-C3: 177.9
C2-C3-C4: 111.5
C3-C4-C5: 115.5
C3-C4-C8: 114.8
C5-C4-C8: 86.9
C4-C5-C6: 92.0
C5-C6-O7: 137.2
C5-C6-C8: 96.5
O7-C6-C8: 126.4
C6-C8-C4: 84.6

N#Cc1ccc([C@@H]2C=C(Br)C2)cc1

bond: length (Å)
N1#C2: 1.158
C2-C3: 1.434
C3:C4: 1.394
C4:C5: 1.388
C5:C6: 1.394
C6-C7: 1.501
C7-C8: 1.522
C8=C9: 1.336
C9-Br10: 1.866
C9-C11: 1.504
C6:C12: 1.397
C12:C13: 1.385
C13:C3: 1.397
C11-C7: 1.575
C4-H14: 1.080
C5-H15: 1.082
C7-H16: 1.090
C8-H17: 1.079
C11-H18: 1.089
C11-H19: 1.089
C12-H20: 1.082
C13-H21: 1.080

angle: value (degrees)
N1-C2-C3: 179.9
C2-C3-C4: 120.0
C2-C3-C13: 119.9
C4-C3-C13: 120.1
C3-C4-C5: 119.6
C4-C5-C6: 120.9
C5-C6-C7: 120.5
C5-C6-C12: 118.9
C7-C6-C12: 120.6
C6-C7-C8: 117.2
C6-C7-C11: 115.9
C8-C7-C11: 86.4
C7-C8-C9: 92.6
C8-C9-Br10: 133.3

N#Cc1ccc([C@@H]2C=C(C(F)(F)F)C2)cc1

bond: length (Å)
N1#C2: 1.158
C2-C3: 1.434
C3:C4: 1.397
C4:C5: 1.385
C5:C6: 1.397
C6-C7: 1.500
C7-C8: 1.519
C8=C9: 1.336
C9-C10: 1.483
C10-F11: 1.339
C10-F12: 1.334
C10-F13: 1.340
C9-C14: 1.509
C6:C15: 1.394
C15:C16: 1.388
C16:C3: 1.394
C14-C7: 1.576
C4-H17: 1.080
C5-H18: 1.082
C7-H19: 1.090
C8-H20: 1.080
C14-H21: 1.088
C14-H22: 1.089
C15-H23: 1.082
C16-H24: 1.080

angle: value (degrees)
N1-C2-C3: 179.8
C2-C3-C4: 119.8
C2-C3-C16: 120.1
C4-C3-C16: 120.1
C3-C4-C5: 119.7
C4-C5-C6: 120.8
C5-C6-C7: 120.6
C5-C6-C15: 118.9
C7-C6-C15: 120.5
C6-C7-C8: 117.4
C6-C7-C14: 116.5
C8-C7-C14: 85.8
C7-C8-C9: 93.7
C8-C9-C10: 132.7

N#Cc1ccc([C@@H]2C=C([C@@H]3CO3)C2)cc1

bond: length (Å)
N1#C2: 1.158
C2-C3: 1.434
C3:C4: 1.394
C4:C5: 1.388
C5:C6: 1.394
C6-C7: 1.500
C7-C8: 1.517
C8=C9: 1.342
C9-C10: 1.464
C10-C11: 1.467
C11-O12: 1.424
C9-C13: 1.513
C6:C14: 1.398
C14:C15: 1.385
C15:C3: 1.397
C13-C7: 1.575
O12-C10: 1.436
C4-H16: 1.080
C5-H17: 1.082
C7-H18: 1.091
C8-H19: 1.081
C10-H20: 1.084
C11-H21: 1.082
C11-H22: 1.083
C13-H23: 1.089
C13-H24: 1.090
C14-H25: 1.082
C15-H26: 1.080

angle: value (degrees)
N1-C2-C3: 179.9
C2-C3-C4: 120.0
C2-C3-C15: 119.9
C4-C3-C15: 120.0
C3-C4-C5: 119.6
C4-C5-C6: 121.0
C5-C6-C7: 120.7
C5-C6-C14: 118.7
C7-C6-C14: 120.5
C6-C7-C8: 117.7
C6-C7-C13: 116.1
C8-C7-C13: 85.5
C7-C8-C9: 94.4
C8-C9-C10: 134.4

N#Cc1ccc([C@@H]2C=C([C@H]3CO3)C2)cc1

bond: length (Å)
N1#C2: 1.158
C2-C3: 1.434
C3:C4: 1.394
C4:C5: 1.389
C5:C6: 1.393
C6-C7: 1.500
C7-C8: 1.518
C8=C9: 1.342
C9-C10: 1.464
C10-C11: 1.466
C11-O12: 1.424
C9-C13: 1.513
C6:C14: 1.398
C14:C15: 1.385
C15:C3: 1.398
C13-C7: 1.573
O12-C10: 1.438
C4-H16: 1.080
C5-H17: 1.082
C7-H18: 1.091
C8-H19: 1.081
C10-H20: 1.084
C11-H21: 1.083
C11-H22: 1.082
C13-H23: 1.090
C13-H24: 1.089
C14-H25: 1.082
C15-H26: 1.080

angle: value (degrees)
N1-C2-C3: 179.9
C2-C3-C4: 120.0
C2-C3-C15: 120.0
C4-C3-C15: 120.0
C3-C4-C5: 119.6
C4-C5-C6: 121.0
C5-C6-C7: 120.8
C5-C6-C14: 118.8
C7-C6-C14: 120.4
C6-C7-C8: 117.1
C6-C7-C13: 116.6
C8-C7-C13: 85.5
C7-C8-C9: 94.3
C8-C9-C10: 134.2

N#Cc1ccc([C@@H]2C=C(CO)C2)cc1

bond: length (Å)
N1#C2: 1.158
C2-C3: 1.434
C3:C4: 1.395
C4:C5: 1.388
C5:C6: 1.394
C6-C7: 1.500
C7-C8: 1.518
C8=C9: 1.341
C9-C10: 1.485
C10-O11: 1.414
C9-C12: 1.515
C6:C13: 1.397
C13:C14: 1.385
C14:C3: 1.397
C12-C7: 1.574
C4-H15: 1.080
C5-H16: 1.082
C7-H17: 1.091
C8-H18: 1.081
C10-H19: 1.096
C10-H20: 1.091
O11-H21: 0.959
C12-H22: 1.090
C12-H23: 1.090
C13-H24: 1.082
C14-H25: 1.080

angle: value (degrees)
N1-C2-C3: 179.8
C2-C3-C4: 120.0
C2-C3-C14: 119.9
C4-C3-C14: 120.0
C3-C4-C5: 119.6
C4-C5-C6: 121.1
C5-C6-C7: 120.6
C5-C6-C13: 118.7
C7-C6-C13: 120.7
C6-C7-C8: 117.9
C6-C7-C12: 116.2
C8-C7-C12: 85.4
C7-C8-C9: 94.5
C8-C9-C10: 134.1